Computed dissociation curves (isolated molecules, molecules kept rigid in the shapes that they have in contact, zero with the same shapes far apart, ±0.4 kJ/mol):

**O=C(O)OC[SiH3] and methanol (CO), Si···O**

distance (Å)  energy (kJ/mol)
2.69          -22.6
2.89          -29.8
3.09          -31.5
3.29          -30.4
3.49          -27.7
3.79          -22.7
4.09          -17.7
4.59          -10.9
5.09          -6.4
6.09          -2.1
7.09          -0.6
9.09          0.0

**hydrosulfide ([SH-]) and cyclohexane (C1CCCCC1), S···C**

distance (Å)  energy (kJ/mol)
3.25          -22.6
3.45          -29.7
3.65          -31.5
3.85          -30.4
4.05          -28.0
4.35          -23.4
4.65          -19.0
5.15          -13.1
5.65          -9.2
6.65          -4.8
7.65          -2.6
9.65          -1.1